# Reaction enthalpies from bond strengths (computed, isolated molecules, 298.15 K, bond dissociation enthalpies in kJ/mol, machine-learned potential, ±2 kJ/mol)

NCCCC(O)CO + chloromethane (CCl) → methylamine (CN) + OCC(O)CCCCl
Broken: N-C in NCCCC(O)CO 372.3, C-Cl in chloromethane (CCl) 349.7
Formed: N-C in methylamine (CN) 352.4, C-Cl in OCC(O)CCCCl 354.5
ΔH = 722.0 - 706.9 = 15.1 kJ/mol

O=C(O)CCC(Br)CCO + hydrogen chloride (Cl) → O=C(O)CCC(Cl)CCO + hydrogen bromide (Br)
Broken: C-Br in O=C(O)CCC(Br)CCO 299.4, Cl-H in hydrogen chloride (Cl) 431.1
Formed: C-Cl in O=C(O)CCC(Cl)CCO 358.0, Br-H in hydrogen bromide (Br) 364.7
ΔH = 730.5 - 722.7 = 7.8 kJ/mol